Computed conformers (isolated molecules, atoms numbered as in the SMILES, hydrogens last, machine-learned potential, ±0.4 kJ/mol)

CO[C@H]1CC[C@H]2C[C@@H](OC)[C@H](Cc3ccccn3)[C@]2(P(C)C)CC1:

conformer	shape	energy above the lowest (kJ/mol)
1	C1-O2-C3-C4 158°; C7-C8-O9-C10 -78°; C8-C11-C12-C13 57°; C11-C12-C13-C14 83°; C11-C19-P20-C21 47°	0.0
2	C1-O2-C3-C4 -63°; C7-C8-O9-C10 -71°; C8-C11-C12-C13 153°; C11-C12-C13-C14 -74°; C11-C19-P20-C21 47°	6.4
3	C1-O2-C3-C4 72°; C7-C8-O9-C10 -163°; C8-C11-C12-C13 69°; C11-C12-C13-C14 79°; C11-C19-P20-C21 -77°	15.4
4	C1-O2-C3-C4 71°; C7-C8-O9-C10 -64°; C8-C11-C12-C13 164°; C11-C12-C13-C14 138°; C11-C19-P20-C21 -78°	18.1
5	C1-O2-C3-C4 168°; C7-C8-O9-C10 -169°; C8-C11-C12-C13 163°; C11-C12-C13-C14 -52°; C11-C19-P20-C21 33°	18.3

C=C[C@H](N/C=C/SC)C(C)=O:

conformer	shape	energy above the lowest (kJ/mol)
1	C1-C2-C3-N4 17°; C2-C3-N4-C5 169°; C3-N4-C5-C6 12°; C5-C6-S7-C8 -114°; C2-C3-C9-C10 89°	0.0
2	C1-C2-C3-N4 10°; C2-C3-N4-C5 79°; C3-N4-C5-C6 159°; C5-C6-S7-C8 -110°; C2-C3-C9-C10 -50°	3.5
3	C1-C2-C3-N4 -129°; C2-C3-N4-C5 173°; C3-N4-C5-C6 -15°; C5-C6-S7-C8 109°; C2-C3-C9-C10 -89°	6.5

C=C[C@H](N/C=C\SC)C(C)=O:

conformer	shape	energy above the lowest (kJ/mol)
1	C1-C2-C3-N4 -123°; C2-C3-N4-C5 72°; C3-N4-C5-C6 159°; C5-C6-S7-C8 76°; C2-C3-C9-C10 -51°	0.0
2	C1-C2-C3-N4 16°; C2-C3-N4-C5 79°; C3-N4-C5-C6 -6°; C5-C6-S7-C8 -114°; C2-C3-C9-C10 -55°; hydrogen bond N4-H···O11 2.09 Å	3.8
3	C1-C2-C3-N4 -131°; C2-C3-N4-C5 167°; C3-N4-C5-C6 142°; C5-C6-S7-C8 -101°; C2-C3-C9-C10 -84°	4.6
4	C1-C2-C3-N4 -9°; C2-C3-N4-C5 -64°; C3-N4-C5-C6 159°; C5-C6-S7-C8 80°; C2-C3-C9-C10 172°	7.0
5	C1-C2-C3-N4 14°; C2-C3-N4-C5 71°; C3-N4-C5-C6 154°; C5-C6-S7-C8 77°; C2-C3-C9-C10 90°	8.8

C=C[C@H]1CCCN(C)[C@H]1NC(=O)[C@H]1COc2[nH]cnc21:

conformer	shape	energy above the lowest (kJ/mol)
1	C1-C2-C3-C4 122°; N7-C9-N10-C11 -103°; C9-N10-C11-O12 0°; N10-C11-C13-C14 -147°; C2 on C3 axial; C8 on N7 equatorial; N10 on C9 equatorial	0.0
2	C1-C2-C3-C4 117°; N7-C9-N10-C11 -150°; C9-N10-C11-O12 5°; N10-C11-C13-C14 -148°; C2 on C3 axial; C8 on N7 equatorial; N10 on C9 equatorial	3.2
3	C1-C2-C3-C4 -100°; N7-C9-N10-C11 -105°; C9-N10-C11-O12 -1°; N10-C11-C13-C14 -155°; C2 on C3 axial; C8 on N7 equatorial; N10 on C9 equatorial	5.8
4	C1-C2-C3-C4 15°; N7-C9-N10-C11 -111°; C9-N10-C11-O12 -6°; N10-C11-C13-C14 -149°; C2 on C3 axial; C8 on N7 equatorial; N10 on C9 equatorial; hydrogen bond N10-H···N19 2.23 Å	8.9
5	C1-C2-C3-C4 128°; N7-C9-N10-C11 -118°; C9-N10-C11-O12 -174°; N10-C11-C13-C14 174°; C2 on C3 axial; C8 on N7 equatorial; N10 on C9 equatorial	12.1

C=C[C@H]1CCCN(C)[C@H]1NC(=O)[C@@H]1COc2[nH]cnc21:

conformer	shape	energy above the lowest (kJ/mol)
1	C1-C2-C3-C4 124°; N7-C9-N10-C11 -107°; C9-N10-C11-O12 8°; N10-C11-C13-C14 149°; C2 on C3 equatorial; C8 on N7 equatorial; N10 on C9 axial; hydrogen bond N10-H···N19 2.22 Å	0.0
2	C1-C2-C3-C4 122°; N7-C9-N10-C11 -164°; C9-N10-C11-O12 12°; N10-C11-C13-C14 147°; C2 on C3 axial; C8 on N7 equatorial; N10 on C9 equatorial; hydrogen bond N10-H···N19 2.25 Å	6.3
3	C1-C2-C3-C4 122°; N7-C9-N10-C11 -107°; C9-N10-C11-O12 3°; N10-C11-C13-C14 140°; C2 on C3 axial; C8 on N7 equatorial; N10 on C9 equatorial	6.8
4	C1-C2-C3-C4 125°; N7-C9-N10-C11 -144°; C9-N10-C11-O12 8°; N10-C11-C13-C14 145°; C2 on C3 axial; C8 on N7 equatorial; N10 on C9 equatorial; hydrogen bond N10-H···N19 2.29 Å	7.3
5	C1-C2-C3-C4 -7°; N7-C9-N10-C11 -137°; C9-N10-C11-O12 13°; N10-C11-C13-C14 152°; C2 on C3 equatorial; C8 on N7 axial; N10 on C9 axial; hydrogen bond N10-H···N19 2.22 Å	17.9

C=C[C@H]1CCCN(C)[C@@H]1NC(=O)[C@H]1COc2[nH]cnc21:

conformer	shape	energy above the lowest (kJ/mol)
1	C1-C2-C3-C4 -4°; N7-C9-N10-C11 117°; C9-N10-C11-O12 -9°; N10-C11-C13-C14 -150°; C2 on C3 equatorial; C8 on N7 equatorial; N10 on C9 equatorial; hydrogen bond N10-H···N19 2.27 Å	0.0
2	C1-C2-C3-C4 117°; N7-C9-N10-C11 -74°; C9-N10-C11-O12 -3°; N10-C11-C13-C14 -153°; C2 on C3 equatorial; C8 on N7 equatorial; N10 on C9 equatorial; hydrogen bond N10-H···N19 2.26 Å	9.0
3	C1-C2-C3-C4 120°; N7-C9-N10-C11 -91°; C9-N10-C11-O12 3°; N10-C11-C13-C14 -150°; C2 on C3 equatorial; C8 on N7 axial; N10 on C9 equatorial; hydrogen bond N10-H···N19 2.25 Å	17.4
4	C1-C2-C3-C4 -12°; N7-C9-N10-C11 -56°; C9-N10-C11-O12 176°; N10-C11-C13-C14 150°; C2 on C3 equatorial; C8 on N7 equatorial; N10 on C9 equatorial	25.4